**Conformers (calculated, isolated molecules, atoms numbered as in the SMILES, hydrogens last, from a machine-learned potential, ±0.1 kcal/mol)**

OB(O)/C=C/C=N\c1ccncc1:

| conformer | shape | ΔE (kcal/mol) |
| --- | --- | --- |
| 1 | H14-O1-B2-O3 180°; O1-B2-O3-H15 0°; O1-B2-C4-C5 -3°; C4-C5-C6-N7 180°; C6-N7-C8-C9 95° | 0.00 |
| 2 | H14-O1-B2-O3 180°; O1-B2-O3-H15 0°; O1-B2-C4-C5 0°; C4-C5-C6-N7 -178°; C6-N7-C8-C9 85° | 0.00 |
| 3 | H14-O1-B2-O3 0°; O1-B2-O3-H15 0°; O1-B2-C4-C5 0°; C4-C5-C6-N7 -179°; C6-N7-C8-C9 78° | 1.96 |
| 4 | H14-O1-B2-O3 0°; O1-B2-O3-H15 0°; O1-B2-C4-C5 -1°; C4-C5-C6-N7 -179°; C6-N7-C8-C9 74° | 1.97 |

OB(O)/C=C\C=N/c1ccncc1:

| conformer | shape | ΔE (kcal/mol) |
| --- | --- | --- |
| 1 | H14-O1-B2-O3 180°; O1-B2-O3-H15 0°; O1-B2-C4-C5 177°; C4-C5-C6-N7 -178°; C6-N7-C8-C9 80° | 0.00 |
| 2 | H14-O1-B2-O3 -180°; O1-B2-O3-H15 0°; O1-B2-C4-C5 -180°; C4-C5-C6-N7 -176°; C6-N7-C8-C9 78° | 0.00 |
| 3 | H14-O1-B2-O3 0°; O1-B2-O3-H15 175°; O1-B2-C4-C5 134°; C4-C5-C6-N7 179°; C6-N7-C8-C9 81° | 1.13 |